Geometry, calculated (gas phase, Å, at the energy minimum)

27
C10H10BF3O3
C -0.1786 -0.3041 0.7294
F -1.9321 -3.5700 2.5417
C -2.1875 0.0206 -0.5464
H 2.5777 0.4109 -2.3100
F -3.6004 -2.2516 2.8695
C -2.1049 -1.6833 1.1438
O 3.7135 0.1654 0.6011
C -0.8574 0.3764 -0.2865
H -3.8299 -1.2711 -0.0666
H 0.7813 3.2860 -2.2351
H -2.7326 0.5445 -1.3203
F -3.5673 -3.5236 1.1378
O 3.7075 2.3085 -0.3542
O 1.4832 2.6317 -2.1771
H -0.9187 2.2783 -1.3367
H 1.7124 -0.4319 -1.0289
C 2.1085 0.5336 -1.3281
H 3.2630 2.8348 -1.0254
H 0.8310 -0.0226 0.9915
C -0.7939 -1.3310 1.4345
C -2.7960 -2.7598 1.9225
C 1.0167 1.5335 -1.4890
H -0.2543 -1.8498 2.2129
H 4.3926 0.5706 1.1459
B 3.2262 1.0364 -0.3224
C -2.8079 -0.9992 0.1560
C -0.2520 1.4669 -1.0599

Structure: OB(O)C/C(O)=C\c1ccc(C(F)(F)F)cc1

24
C9H10BClO3
H 1.6395 0.0726 3.4975
O 1.8630 -0.8377 3.2809
C -0.6965 -0.8084 -0.8234
H -0.9186 -2.4698 -2.1715
C -1.6665 1.2603 -1.5521
H -0.1882 -1.4042 -0.0786
C 0.6519 1.0710 1.2753
C -0.5135 1.2383 0.6346
H 1.6994 -0.1742 -0.1058
C -1.1165 -1.4227 -1.9970
C 1.7948 0.1872 0.9136
B 1.9706 -1.0114 1.9356
C -0.9447 0.5478 -0.5877
Cl -2.3375 -1.4429 -4.4063
H -1.1984 1.9850 1.0262
O 2.2394 -2.2521 1.4471
C -1.8088 -0.6816 -2.9435
C -2.0967 0.6592 -2.7263
H 2.3429 -2.8946 2.1532
H 2.7016 0.7994 0.9653
O 0.9369 1.7560 2.4380
H 0.1792 2.2977 2.6749
H -1.8858 2.3063 -1.3826
H -2.6473 1.2189 -3.4677

Structure: OB(O)C/C(O)=C\c1ccc(Cl)cc1

20
C9H8BrClO
C -0.6818 -2.3524 0.5726
Cl -3.2375 -3.2219 0.5165
Br 3.6084 0.0320 -1.0993
C 0.9983 1.0594 0.6177
H 1.9239 0.6625 1.0263
H 0.6828 1.9014 1.2349
H 2.3741 1.6641 -2.5617
C 2.2600 1.2546 -1.5698
H 0.4063 2.7015 -2.0656
O 0.2712 2.4525 -1.1474
H -3.4493 -0.3935 0.5429
H -0.4064 -3.3964 0.5677
C 1.2485 1.5791 -0.7615
H -1.7094 1.3709 0.5935
C -2.4014 -0.6542 0.5583
C 0.2877 -1.3569 0.6035
H 1.3339 -1.6328 0.6148
C -1.4203 0.3289 0.5913
C -2.0207 -1.9892 0.5501
C -0.0682 -0.0098 0.6154

Structure: O/C(=C/Br)Cc1ccc(Cl)cc1